Calculated positions (Å), relaxed positions (Å), forces (eV/Å, ±0.009) and work on the way back, half of force times distance (eV), distorted molecules. Atoms in the order of the SMILES, hydrogens last

CSCOC[N+](=O)[O-]:

atom x y z x0 y0 z0 Fx Fy Fz work
C1 -0.928 1.528 1.845 -0.888 1.558 1.905 1.297 1.827 4.583 0.191
S2 -1.248 1.361 0.198 -1.228 1.378 0.145 -0.334 -0.232 -2.955 0.073
C3 -0.959 -0.445 -0.004 -1.006 -0.396 0.004 -0.844 1.547 1.210 0.063
O4 0.389 -0.801 0.275 0.329 -0.839 0.241 -1.889 -1.100 1.190 0.057
C5 1.283 -0.453 -0.611 1.245 -0.444 -0.692 -2.892 3.797 -4.846 0.268
N6 1.136 -1.229 -1.951 1.207 -1.303 -1.951 1.571 -4.475 -1.631 0.221
O7 2.082 -1.142 -2.798 2.088 -1.060 -2.759 -2.197 0.911 2.004 0.070
O8 0.300 -2.182 -2.017 0.329 -2.134 -2.071 1.090 2.599 0.309 0.070
H9 -1.605 0.987 2.524 -1.604 0.985 2.490 0.165 -0.099 -0.399 0.007
H10 -0.995 2.618 2.242 -0.993 2.613 2.144 -0.245 -1.516 -1.266 0.066
H11 0.121 1.305 2.156 0.125 1.236 2.134 -0.690 -0.289 -0.465 0.014
H12 -1.599 -0.827 0.796 -1.605 -0.907 0.752 0.518 -0.620 -0.226 0.028
H13 -1.385 -0.707 -0.972 -1.340 -0.686 -0.991 0.615 -0.234 -0.016 0.012
H14 2.224 -0.630 -0.292 2.246 -0.578 -0.299 2.961 -0.391 0.835 0.019
H15 1.080 0.620 -1.107 1.098 0.576 -1.050 0.873 -1.726 1.672 0.093

Sum of the work: 1.252 eV. Energy above the relaxed shape: 1.254 eV

CCC(=O)[C@H](O)N(C)C:

atom x y z x0 y0 z0 Fx Fy Fz work
C1 -2.894 -0.789 1.181 -2.910 -0.713 1.096 0.342 4.292 -2.102 0.250
C2 -1.427 0.104 0.846 -1.594 0.023 0.938 -5.118 -8.123 -2.053 0.662
C3 -1.010 -0.019 -0.533 -1.071 -0.004 -0.470 2.743 3.164 1.543 -0.011
O4 -1.612 -0.501 -1.409 -1.632 -0.582 -1.377 -1.973 -2.009 -2.720 0.058
C5 0.344 0.809 -0.856 0.227 0.756 -0.762 -4.543 -2.865 1.980 0.435
O6 0.512 0.609 -2.187 0.532 0.651 -2.129 5.057 3.262 0.480 0.133
N7 1.257 0.278 0.145 1.273 0.296 0.117 2.639 2.090 -3.048 0.083
C8 2.530 1.104 -0.051 2.457 1.138 0.012 -2.566 1.972 4.843 0.280
C9 1.643 -1.110 -0.175 1.617 -1.100 -0.115 -1.034 0.215 3.507 0.120
H10 -3.629 -0.360 0.359 -3.673 -0.295 0.444 1.076 -0.867 2.064 0.036
H11 -3.261 -0.683 2.231 -3.261 -0.649 2.125 0.440 0.127 -1.064 0.059
H12 -2.727 -1.773 0.908 -2.799 -1.764 0.835 0.376 -1.933 -0.256 -0.013
H13 -0.819 -0.304 1.508 -0.810 -0.383 1.580 3.428 -2.085 2.465 0.187
H14 -1.574 0.946 1.220 -1.680 1.073 1.230 -1.280 7.961 2.294 0.585
H15 -0.030 1.778 -0.509 0.056 1.812 -0.522 0.944 0.584 -0.653 0.055
H16 -0.120 0.110 -2.590 -0.143 0.069 -2.505 -3.141 -2.268 -0.991 0.040
H17 2.308 2.215 0.115 2.186 2.173 0.215 -0.444 -1.261 0.400 0.074
H18 3.142 0.866 0.828 3.184 0.820 0.756 0.612 -0.183 -0.978 0.052
H19 2.914 1.250 -0.978 2.920 1.084 -0.979 1.629 -1.211 -2.982 0.107
H20 0.768 -1.695 0.126 0.732 -1.729 -0.019 -0.133 -0.328 -0.695 0.058
H21 1.922 -1.285 -1.201 2.049 -1.264 -1.108 0.676 -0.210 -0.002 0.041
H22 2.285 -1.317 0.744 2.339 -1.412 0.638 0.270 -0.325 -2.031 0.130

Sum of the work: 3.418 eV. Energy above the relaxed shape: 3.503 eV